Deprotonation enthalpies, computed (isolated molecules, 298.15 K, from a machine-learned potential, ±0.02 eV)

CS(=O)(=O)C1CCC1c1ccccc1:

ion formed	atom	deprotonation enthalpy (eV)
[CH2-]S(=O)(=O)C1CCC1c1ccccc1	C	15.748
CS(=O)(=O)[C-]1CCC1c1ccccc1	C	15.895

CS(=O)C1CCC1:

ion formed	atom	deprotonation enthalpy (eV)
[CH2-]S(=O)C1CCC1	C	16.272
CS(=O)[C-]1CCC1	C	16.474